Electron affinities of radicals, calculated (gas phase, 298.15 K, machine-learned potential, ±1.8 kJ/mol):

radical     anion        electron affinity (kJ/mol)
CC([O])CCF  CC([O-])CCF  212